Geometry, computed (gas phase, Å, at the energy minimum):

15
C4H7NO3
H 2.21 -0.29 -0.91
O -0.05 1.29 -2.16
O -2.05 -0.43 1.78
C 1.17 -0.53 -1.12
H 1.18 -1.56 -1.49
H -0.35 0.42 2.56
N -0.31 0.56 0.51
H -0.53 1.20 -0.24
H 1.21 0.15 -3.21
H -1.58 -1.27 1.79
H -1.55 1.52 1.84
C 0.43 -0.52 0.20
C -1.06 0.56 1.74
C 0.73 0.37 -2.24
O 0.54 -1.48 0.96

Structure: O=CCC(=O)NCO

16
C4H6N2O4
O 1.00 -2.27 0.60
H -2.69 -0.14 0.08
N -1.82 0.50 -1.71
N -0.64 -0.08 0.35
H -1.97 1.49 0.12
H -0.50 -1.08 0.37
H 2.94 -1.84 0.88
O 0.46 1.88 0.12
H 2.00 0.33 1.81
C 1.78 0.02 0.78
C -1.83 0.46 -0.18
O -0.89 0.00 -2.30
C 0.48 0.70 0.37
C 1.91 -1.47 0.74
O -2.79 1.04 -2.21
H 2.57 0.46 0.18

Structure: O=CCC(=O)NC[N+](=O)[O-]

17
C4H9NO2Si
H 0.27 0.98 2.81
H 1.74 0.05 -1.87
N 0.48 0.25 -0.22
O 0.69 -1.27 1.45
H -1.01 -0.69 -2.92
C -0.42 0.75 2.00
Si -0.10 -1.61 -2.20
C 1.14 -0.59 -1.21
H 0.08 1.14 -0.47
H -1.22 0.17 2.47
H -0.88 -2.45 -1.29
C 0.30 -0.19 1.04
H 0.61 -2.45 -3.19
C -1.01 2.05 1.54
H -1.55 2.60 2.33
H 1.82 -1.25 -0.69
O -0.94 2.52 0.43

Structure: O=CCC(=O)NC[SiH3]

17
C5H8ClNO2
O -0.75 -1.53 -0.64
Cl 2.51 -1.44 1.03
O -1.17 2.78 1.48
C 2.16 -1.57 -0.72
H 1.64 -2.51 -0.87
H 1.18 -0.48 -2.26
H 0.06 1.40 0.20
C -1.99 1.89 1.47
H -2.94 1.98 2.02
C -0.08 -0.51 -0.57
N -0.53 0.61 0.05
C 1.30 -0.41 -1.18
H -1.87 -0.23 1.43
H 3.12 -1.59 -1.23
H 1.79 0.53 -0.95
H -2.63 0.47 0.03
C -1.80 0.60 0.73

Structure: O=CCNC(=O)CCCl

14
C4H6ClNO2
C -1.36 -1.77 0.84
Cl -2.21 -1.86 -0.72
O 0.31 -0.58 2.00
H -0.53 -0.09 -1.01
H -2.09 -1.58 1.61
H 0.79 1.79 0.68
H -0.90 -2.73 1.02
C -0.28 -0.71 0.94
C 1.00 1.05 -0.10
C 1.08 1.76 -1.42
H 1.98 0.63 0.14
H 1.83 2.56 -1.48
N -0.01 0.04 -0.15
O 0.38 1.48 -2.36

Structure: O=CCNC(=O)CCl

14
C3H5ClN2O3
N 2.42 0.96 1.18
C -0.70 0.57 -0.03
H 0.42 2.10 0.92
O 3.33 0.28 1.41
H -0.60 1.16 2.01
N -0.21 -0.57 -0.60
O 1.18 0.28 1.51
C -0.92 -1.23 -1.62
Cl -2.06 -2.47 -0.98
H -1.52 -0.51 -2.16
O -1.68 1.16 -0.43
H -0.25 -1.76 -2.28
C 0.08 1.10 1.16
H 0.51 -1.06 -0.09

Structure: O=NOCC(=O)NCCl